## Bonds broken and formed (calculated, isolated molecules, 298.15 K, bond dissociation enthalpies in kJ/mol, ±2 kJ/mol)

CC(C)c1ccc(C=O)cc1 + BrBr → O=Cc1ccc(Br)cc1 + CC(C)Br
Broken: C-C in CC(C)c1ccc(C=O)cc1 424, Br-Br in BrBr 192
Formed: C-Br in O=Cc1ccc(Br)cc1 343, C-Br in CC(C)Br 298
ΔH = 616 - 641 = -25 kJ/mol

COc1cc(Cl)cc(C(F)(F)F)c1 + C → CC(F)(F)F + COc1cccc(Cl)c1
Broken: C-C in COc1cc(Cl)cc(C(F)(F)F)c1 459, C-H in C 438
Formed: C-C in CC(F)(F)F 430, C-H in COc1cccc(Cl)c1 472
ΔH = 897 - 902 = -5 kJ/mol

CC(=O)Oc1cc(Cl)cc(Cc2ccccc2)c1 + CCl → CCc1ccccc1 + CC(=O)Oc1cc(Cl)cc(Cl)c1
Broken: C-C in CC(=O)Oc1cc(Cl)cc(Cc2ccccc2)c1 384, C-Cl in CCl 350
Formed: C-C in CCc1ccccc1 324, C-Cl in CC(=O)Oc1cc(Cl)cc(Cl)c1 402
ΔH = 734 - 726 = 8 kJ/mol